Deprotonation enthalpies, computed (isolated molecules, 298.15 K, machine-learned potential, ±1.9 kJ/mol)

**OCC(CO)C(F)F**

ion formed       atom  deprotonation enthalpy (kJ/mol)
[O-]CC(CO)C(F)F  O     1465.3

**OCC(CO)C1CO1**

ion formed       atom  deprotonation enthalpy (kJ/mol)
[O-]CC(CO)C1CO1  O     1487.0

**OCC(CO)CO**

ion formed    atom  deprotonation enthalpy (kJ/mol)
[O-]CC(CO)CO  O     1483.9

**OCC(CO)OC(F)(F)F**

ion formed           atom  deprotonation enthalpy (kJ/mol)
[O-]CC(CO)OC(F)(F)F  O     1468.8

**OCC(CO)c1ccc(F)cc1**

ion formed             atom  deprotonation enthalpy (kJ/mol)
[O-]CC(CO)c1ccc(F)cc1  O     1475.0

**C#CCC(Cl)CO**

ion formed      atom  deprotonation enthalpy (kJ/mol)
C#CCC(Cl)C[O-]  O     1515.1
[C-]#CCC(Cl)CO  C     1523.8

**C=C(C)C(Cl)CO**

ion formed        atom  deprotonation enthalpy (kJ/mol)
C=C(C)C(Cl)C[O-]  O     1527.8

**C=CCC(Cl)CO**

ion formed      atom  deprotonation enthalpy (kJ/mol)
C=CCC(Cl)C[O-]  O     1524.2